Computed conformers (isolated molecules, atoms numbered as in the SMILES, hydrogens last, ±0.4 kJ/mol)

**C[C@H]([C@H](C)C(F)(F)c1nc(CN)nc(P(C)C)n1)[N+](=O)[O-]**

| conformer | shape | ΔE (kJ/mol) |
| --- | --- | --- |
| 1 | C1-C2-C3-C4 80°; C2-C3-C5-F6 72°; C3-C5-C8-N9 -50°; N9-C10-C11-N12 -18°; C10-C11-N12-H32 170° | 0.00 |
| 2 | C1-C2-C3-C4 177°; C2-C3-C5-F6 49°; C3-C5-C8-N9 -47°; N9-C10-C11-N12 7°; C10-C11-N12-H32 61° | 0.93 |
| 3 | C1-C2-C3-C4 180°; C2-C3-C5-F6 51°; C3-C5-C8-N9 137°; N9-C10-C11-N12 178°; C10-C11-N12-H32 -60° | 1.05 |
| 4 | C1-C2-C3-C4 178°; C2-C3-C5-F6 49°; C3-C5-C8-N9 133°; N9-C10-C11-N12 -32°; C10-C11-N12-H32 171° | 1.09 |
| 5 | C1-C2-C3-C4 -62°; C2-C3-C5-F6 -173°; C3-C5-C8-N9 32°; N9-C10-C11-N12 -9°; C10-C11-N12-H32 -58° | 2.57 |

**C=Cc1csc(CC)n1**

| conformer | shape | ΔE (kJ/mol) |
| --- | --- | --- |
| 1 | C1-C2-C3-C4 -180°; S5-C6-C7-C8 94° | 0.00 |
| 2 | C1-C2-C3-C4 1°; S5-C6-C7-C8 93° | 6.37 |

**CC(C)(C)[C@@H]1C[C@@H]2[C@@H](Cl)CCC[C@@]2(S(=O)(=O)Nc2ccccc2)S1**

| conformer | shape | ΔE (kJ/mol) |
| --- | --- | --- |
| 1 | C1-C2-C5-C6 61°; C12-C13-S14-O15 -173°; C13-S14-N17-C18 -67°; S14-N17-C18-C19 122°; C6 on C7 equatorial; Cl9 on C8 equatorial; S14 on C13 axial; S24 on C13 equatorial | 0.00 |
| 2 | C1-C2-C5-C6 -177°; C12-C13-S14-O15 175°; C13-S14-N17-C18 71°; S14-N17-C18-C19 -124°; C6 on C7 equatorial; Cl9 on C8 equatorial; S14 on C13 axial; S24 on C13 equatorial | 9.20 |
| 3 | C1-C2-C5-C6 62°; C12-C13-S14-O15 -171°; C13-S14-N17-C18 -68°; S14-N17-C18-C19 117° | 15.19 |

**CC(C)(C)[C@@H]1C[C@@H]2[C@H](Cl)CCC[C@]2(S(=O)(=O)Nc2ccccc2)S1**

| conformer | shape | ΔE (kJ/mol) |
| --- | --- | --- |
| 1 | C1-C2-C5-C6 57°; C12-C13-S14-O15 67°; C13-S14-N17-C18 68°; S14-N17-C18-C19 52°; C6 on C7 axial; Cl9 on C8 equatorial; S14 on C13 axial; S24 on C13 equatorial | 0.00 |
| 2 | C1-C2-C5-C6 -66°; C12-C13-S14-O15 71°; C13-S14-N17-C18 77°; S14-N17-C18-C19 28° | 2.63 |
| 3 | C1-C2-C5-C6 -64°; C12-C13-S14-O15 48°; C13-S14-N17-C18 67°; S14-N17-C18-C19 57° | 6.08 |
| 4 | C1-C2-C5-C6 57°; C12-C13-S14-O15 -179°; C13-S14-N17-C18 70°; S14-N17-C18-C19 55° | 6.10 |

**N#CN1CCC(Cl)CC1**

| conformer | shape | ΔE (kJ/mol) |
| --- | --- | --- |
| 1 | differs in other angles | 0.00 |
| 2 | differs in other angles | 1.18 |
| 3 | differs in other angles | 2.51 |
| 4 | differs in other angles | 3.25 |
| 5 | differs in other angles | 27.84 |

**CCC(C)(C)C(=O)OC**

| conformer | shape | ΔE (kJ/mol) |
| --- | --- | --- |
| 1 | C1-C2-C3-C4 -62°; C2-C3-C6-O7 -124°; C3-C6-O8-C9 180° | 0.00 |
| 2 | C1-C2-C3-C4 -57°; C2-C3-C6-O7 26°; C3-C6-O8-C9 -176° | 1.94 |
| 3 | C1-C2-C3-C4 -64°; C2-C3-C6-O7 62°; C3-C6-O8-C9 179° | 2.43 |
| 4 | C1-C2-C3-C4 61°; C2-C3-C6-O7 -108°; C3-C6-O8-C9 -178° | 4.78 |
| 5 | C1-C2-C3-C4 61°; C2-C3-C6-O7 1°; C3-C6-O8-C9 -180° | 5.76 |